Relaxed molecules, calculated positions (Å). Atoms in the order of the SMILES, hydrogens last

atom  x (Å)   y (Å)   z (Å)
C1    -1.708  -2.326  2.041
C2    -0.817  -1.988  0.886
O3    -0.771  -2.578  -0.163
O4    -0.058  -0.909  1.166
C5    0.831   -0.468  0.120
C6    1.830   0.444   0.805
C7    2.994   0.813   -0.065
O8    3.156   0.419   -1.196
C9    0.052   0.195   -1.009
S10   -1.149  1.399   -0.402
C11   -1.686  1.927   -2.031
O12   -0.384  2.533   0.182
H13   -1.122  -2.412  2.953
H14   -2.230  -3.252  1.834
H15   -2.425  -1.519  2.185
H16   1.337   -1.339  -0.295
H17   2.231   -0.056  1.691
H18   1.353   1.364   1.147
H19   3.730   1.489   0.402
H20   0.739   0.706   -1.681
H21   -0.511  -0.559  -1.559
H22   -0.827  2.306   -2.582
H23   -2.151  1.090   -2.549
H24   -2.413  2.720   -1.876

Bonds of each atom but hydrogen, with their lengths:
C1: C2 1.497, H13 1.087, H14 1.083, H15 1.089
C2: C1 1.497, O3 1.204, O4 1.349
O3: C2 1.204
O4: C2 1.349, C5 1.442
C5: O4 1.442, C6 1.516, C9 1.523, H16 1.089
C6: C5 1.516, C7 1.499, H17 1.094, H18 1.091
C7: C6 1.499, O8 1.209, H19 1.103
O8: C7 1.209
C9: C5 1.523, S10 1.806, H20 1.088, H21 1.090
S10: C9 1.806, C11 1.795, O12 1.487
C11: S10 1.795, H22 1.089, H23 1.089, H24 1.087
O12: S10 1.487

Double bonds: C2=O3, C7=O8, S10=O12

SMILES: CC(=O)O[C@H](CC=O)C[S@](C)=O

atom  x (Å)   y (Å)   z (Å)
N1    -1.217  1.271   -0.064
C2    -1.591  0.593   1.041
O3    -1.999  1.129   2.055
C4    -1.549  -0.929  0.986
S5    -0.599  -1.731  -0.328
S6    1.313   -1.672  0.351
C7    1.932   -0.040  -0.189
C8    1.788   0.034   -1.676
O9    0.907   0.658   -2.224
H10   -0.801  0.833   -0.868
H11   -1.273  2.272   -0.028
H12   -2.576  -1.271  0.839
H13   -1.215  -1.292  1.954
H14   1.396   0.762   0.308
H15   2.983   -0.045  0.104
H16   2.500   -0.571  -2.260

Bonds of each atom but hydrogen, with their lengths:
N1: C2 1.349, H10 1.006, H11 1.003
C2: N1 1.349, O3 1.217, C4 1.524
O3: C2 1.217
C4: C2 1.524, S5 1.809, H12 1.092, H13 1.086
S5: C4 1.809, S6 2.030
S6: S5 2.030, C7 1.827
C7: S6 1.827, C8 1.496, H14 1.085, H15 1.091
C8: C7 1.496, O9 1.211, H16 1.102
O9: C8 1.211

Double bonds: C2=O3, C8=O9

SMILES: NC(=O)CSSCC=O

atom  x (Å)   y (Å)   z (Å)
C1    -2.564  0.162   2.286
C2    -1.622  -0.581  1.376
O3    -1.263  -1.713  1.602
C4    -1.158  0.175   0.140
C5    -0.055  -0.512  -0.587
C6    1.086   0.086   -0.953
C7    2.127   -0.636  -1.668
N8    3.263   -0.196  -2.076
S9    3.650   1.429   -1.760
H10   -2.941  -0.506  3.053
H11   -3.390  0.587   1.716
H12   -2.034  0.991   2.754
H13   -0.878  1.192   0.420
H14   -2.038  0.271   -0.506
H15   -0.200  -1.563  -0.811
H16   1.253   1.131   -0.719
H17   1.932   -1.682  -1.891
H18   4.835   1.367   -2.373

Bonds of each atom but hydrogen, with their lengths:
C1: C2 1.506, H10 1.085, H11 1.090, H12 1.090
C2: C1 1.506, O3 1.209, C4 1.521
O3: C2 1.209
C4: C2 1.521, C5 1.489, H13 1.091, H14 1.096
C5: C4 1.489, C6 1.339, H15 1.084
C6: C5 1.339, C7 1.455, H16 1.084
C7: C6 1.455, N8 1.285, H17 1.087
N8: C7 1.285, S9 1.700
S9: N8 1.700, H18 1.336

Double bonds: C2=O3, C5=C6, C7=N8

SMILES: CC(=O)C/C=C/C=N\S